Effects of one substituent, computed (gas phase, 298.15 K, ±0.5 kcal/mol)

**Bond dissociation enthalpy**

{"substituent": "benzyl", "molecule": "NCc1cc2ccc(Cc3ccccc3)cc2o1", "product": "NCc1cc2[c]cc(Cc3ccccc3)cc2o1 + [H]", "bond_dissociation_enthalpy_kcal_per_mol": 113.2}
{"substituent": "nitro", "molecule": "NCc1cc2ccc([N+](=O)[O-])cc2o1", "product": "NCc1cc2[c]cc([N+](=O)[O-])cc2o1 + [H]", "bond_dissociation_enthalpy_kcal_per_mol": 114.2}
{"substituent": "methylsulfonyl", "molecule": "CS(=O)(=O)c1ccc2cc(CN)oc2c1", "product": "CS(=O)(=O)c1c[c]c2cc(CN)oc2c1 + [H]", "bond_dissociation_enthalpy_kcal_per_mol": 113.9}
{"substituent": "dimethylamino", "molecule": "CN(C)c1ccc2cc(CN)oc2c1", "product": "CN(C)c1c[c]c2cc(CN)oc2c1 + [H]", "bond_dissociation_enthalpy_kcal_per_mol": 112.9}
{"substituent": "bromo", "molecule": "NCc1cc2ccc(Br)cc2o1", "product": "NCc1cc2[c]cc(Br)cc2o1 + [H]", "bond_dissociation_enthalpy_kcal_per_mol": 113.5}
{"substituent": "hydroxy", "molecule": "NCc1cc2ccc(O)cc2o1", "product": "NCc1cc2[c]cc(O)cc2o1 + [H]", "bond_dissociation_enthalpy_kcal_per_mol": 113.4}
{"substituent": "cyclopropyl", "molecule": "NCc1cc2ccc(C3CC3)cc2o1", "product": "NCc1cc2[c]cc(C3CC3)cc2o1 + [H]", "bond_dissociation_enthalpy_kcal_per_mol": 113.2}
{"substituent": "chloro", "molecule": "NCc1cc2ccc(Cl)cc2o1", "product": "NCc1cc2[c]cc(Cl)cc2o1 + [H]", "bond_dissociation_enthalpy_kcal_per_mol": 113.6}

{"substituent": "4-methylphenyl", "molecule": "Cc1ccc(CCCCl)cc1", "product": "Cc1ccc([CH]CCCl)cc1 + [H]", "bond_dissociation_enthalpy_kcal_per_mol": 88.6}
{"substituent": "silyl", "molecule": "[SiH3]CCCCl", "product": "[SiH3][CH]CCCl + [H]", "bond_dissociation_enthalpy_kcal_per_mol": 98.0}
{"substituent": "4-(trifluoromethyl)phenyl", "molecule": "FC(F)(F)c1ccc(CCCCl)cc1", "product": "FC(F)(F)c1ccc([CH]CCCl)cc1 + [H]", "bond_dissociation_enthalpy_kcal_per_mol": 89.4}
{"substituent": "propargyl", "molecule": "C#CCCCCCl", "product": "C#CC[CH]CCCl + [H]", "bond_dissociation_enthalpy_kcal_per_mol": 100.2}
{"substituent": "isopropenyl", "molecule": "C=C(C)CCCCl", "product": "C=C(C)[CH]CCCl + [H]", "bond_dissociation_enthalpy_kcal_per_mol": 87.7}
{"substituent": "cyclobutyl", "molecule": "ClCCCC1CCC1", "product": "ClCC[CH]C1CCC1 + [H]", "bond_dissociation_enthalpy_kcal_per_mol": 98.4}
{"substituent": "hydroxymethyl", "molecule": "OCCCCCl", "product": "OC[CH]CCCl + [H]", "bond_dissociation_enthalpy_kcal_per_mol": 99.8}
{"substituent": "4-nitrophenyl", "molecule": "O=[N+]([O-])c1ccc(CCCCl)cc1", "product": "O=[N+]([O-])c1ccc([CH]CCCl)cc1 + [H]", "bond_dissociation_enthalpy_kcal_per_mol": 88.6}

**Proton affinity**

{"substituent": "hydroxy", "molecule": "C=CNC(O)C(=O)O", "product": "C=CNC(O)C(O)=[OH+]", "proton_affinity_kcal_per_mol": 194.1}
{"substituent": "cyano", "molecule": "C=CNC(C#N)C(=O)O", "product": "C=CNC(C#N)C(O)=[OH+]", "proton_affinity_kcal_per_mol": 185.3}
{"substituent": "4-(trifluoromethyl)phenyl", "molecule": "C=CNC(C(=O)O)c1ccc(C(F)(F)F)cc1", "product": "C=CNC(C(O)=[OH+])c1ccc(C(F)(F)F)cc1", "proton_affinity_kcal_per_mol": 197.4}
{"substituent": "H", "molecule": "C=CNCC(=O)O", "product": "C=CNCC(O)=[OH+]", "proton_affinity_kcal_per_mol": 197.4}
{"substituent": "4-nitrophenyl", "molecule": "C=CNC(C(=O)O)c1ccc([N+](=O)[O-])cc1", "product": "C=CNC(C(O)=[OH+])c1ccc([N+](=O)[O-])cc1", "proton_affinity_kcal_per_mol": 194.6}
{"substituent": "vinyl", "molecule": "C=CNC(C=C)C(=O)O", "product": "C=CNC(C=C)C(O)=[OH+]", "proton_affinity_kcal_per_mol": 199.6}
{"substituent": "methoxycarbonyl", "molecule": "C=CNC(C(=O)O)C(=O)OC", "product": "C=CNC(C(=O)OC)C(O)=[OH+]", "proton_affinity_kcal_per_mol": 202.3}
{"substituent": "mercapto", "molecule": "C=CNC(S)C(=O)O", "product": "C=CNC(S)C(O)=[OH+]", "proton_affinity_kcal_per_mol": 195.6}